Computed geometry (isolated molecules, Å, at the energy minimum)

33
C10H14FN5O3
H -0.3325 -2.7580 2.0799
N -4.2170 -2.0565 1.3755
N -1.5823 1.4618 -1.2643
C -0.3963 1.1201 -0.4575
H 2.5666 2.5868 0.0102
C -2.9931 -2.4868 1.7379
C 0.1993 -1.0137 0.9544
H -4.3063 -1.2169 0.8334
C 2.1784 0.7432 -0.7035
C -1.8849 -1.6399 1.2507
H -0.2417 1.9374 0.2495
H 0.6499 0.3110 -2.1502
H 2.0200 -0.3685 1.8515
H -5.0238 -2.5717 1.6721
N -1.9635 -0.5531 0.5140
C -0.6616 -0.1467 0.3170
H 2.9291 0.8557 -1.4903
H 2.0407 -1.3767 -1.0239
C 1.0542 2.4023 -2.1482
H 1.9988 -2.0593 1.3489
H -0.8227 2.5085 -2.2815
N -0.6050 -1.9550 1.5368
F 3.7179 -0.8814 -0.0360
H 3.2884 1.4179 0.8531
H -2.3252 1.7578 -0.6450
C 2.3460 -0.6900 -0.2319
N 2.4133 1.6660 0.4057
O -2.7654 -3.4821 2.4056
O 2.1547 2.8675 -2.3119
C 1.6783 -1.0537 1.0755
O -0.0242 2.9878 -2.6433
C 0.8409 1.0690 -1.3806
H -1.9309 0.6169 -1.7033
SMILES: NC(=O)c1nc2c([nH]1)C[C@H](F)[C@H](N)[C@H](C(=O)O)[C@H]2N

33
C10H14FN5O3
C -1.5826 0.7159 -0.4728
C 0.6235 1.6169 -1.4748
F 1.1017 2.8137 -2.0180
C 1.6291 -2.4182 0.2900
C 1.3725 -0.2708 -0.0776
H -0.4129 2.6222 0.9691
N -0.8659 0.7089 1.9064
H 3.2243 -1.2903 -0.4461
H -0.2847 3.7884 -0.2048
H -0.4804 0.1269 2.6393
O -3.5668 1.7591 -1.2544
N -0.7965 2.9719 0.0995
H 0.6360 -4.5621 1.0732
C -0.7668 1.9439 -0.9232
O -3.5806 1.0377 0.8606
H -1.7724 1.0310 2.2276
C -2.9957 1.1821 -0.1822
N 1.5890 -4.7305 0.8061
H 1.9964 -5.6433 0.8738
O 3.5039 -3.7979 -0.0099
C -1.0694 -0.1232 0.7100
H -1.6577 0.0427 -1.3324
H 0.5340 0.9095 -2.3031
C 0.2067 -0.8291 0.3925
C 1.6664 1.1269 -0.4899
H 2.6399 1.1810 -0.9770
H -1.2988 2.3444 -1.7887
H -4.4465 2.0402 -0.9731
H 1.6906 1.7923 0.3749
C 2.3383 -3.7113 0.3435
N 0.3794 -2.1714 0.6250
H -1.8185 -0.9026 0.8792
N 2.2644 -1.3046 -0.1426
SMILES: NC(=O)c1nc2c([nH]1)C[C@H](F)[C@H](N)[C@H](C(=O)O)[C@@H]2N

33
C10H14FN5O3
H -0.6567 0.4667 2.1027
H -1.1490 1.3062 -2.9925
H 0.8856 -0.4397 -2.7680
O -2.6213 3.3889 -2.8854
F 2.5943 -1.7662 -1.6158
N -1.2424 1.9754 0.0972
C -2.4012 3.3008 -1.6879
H -2.6411 3.9756 0.2192
H 1.3117 1.8693 1.5857
C 0.4907 -0.7168 -1.7900
C 1.6751 -1.0055 -0.8872
O 0.2813 -1.1433 3.6582
C 0.0891 0.2641 1.3305
C -0.3074 0.4090 -1.2299
H -0.1167 -1.6146 -1.9366
C 0.2278 -1.2562 1.2533
C 1.3758 -1.8030 0.3807
H 1.8641 -3.6465 -0.3651
C 0.3597 -1.8280 2.6716
N 1.3882 0.8627 1.6663
C -1.5601 2.2080 -1.1572
N 1.0825 -3.2161 0.1118
H 0.2782 -3.3027 -0.4991
C -0.4569 0.8464 0.0666
H -0.7120 -1.6508 0.8485
H 2.2976 -1.7810 0.9645
H 2.1680 -0.0751 -0.6125
N -2.8671 4.1410 -0.7451
H -3.4563 4.9042 -1.0184
H 1.5779 0.6674 2.6436
N -1.0215 1.2921 -1.9942
O 0.5631 -3.1428 2.7489
H 0.6988 -3.4894 1.8356
SMILES: NC(=O)c1nc2c([nH]1)C[C@H](F)[C@H](N)[C@@H](C(=O)O)[C@H]2N